**Reaction thermochemistry, calculated (gas phase, 298.15 K, machine-learned potential, ±3 kJ/mol)**

reaction: type | heat of reaction (kJ/mol) | Gibbs energy of reaction (kJ/mol)
CC(=O)Nc1nonc1Cl + hydrogen chloride (Cl) = CC(=O)Nc1cnon1 + chlorine (ClCl): reverse of the chlorination of the aromatic ring | 91.7 | 87.1
acetic acid (CC(=O)O) + Nc1cnon1 = CC(=O)Nc1cnon1 + water (O): reverse of the hydrolysis of the C(=O)-N bond | -6.7 | -2.0